Calculated positions (Å), relaxed molecules. Atoms in the order of the SMILES, hydrogens last

26
C10H12O3S
C -3.274 -2.280 1.747
C -2.296 -1.378 1.051
O -2.478 -0.177 0.986
C -1.076 -2.030 0.447
C -0.196 -1.039 -0.294
C 0.334 0.006 0.669
O 0.815 -0.309 1.734
C 0.275 1.476 0.244
O -0.931 1.793 -0.408
C 1.412 1.735 -0.698
C 2.737 1.876 -0.393
C 3.549 2.026 -1.551
C 2.815 1.990 -2.703
S 1.146 1.781 -2.394
H -2.757 -2.893 2.485
H -3.722 -2.959 1.021
H -4.050 -1.692 2.225
H -0.516 -2.489 1.265
H -1.402 -2.844 -0.202
H 0.670 -1.556 -0.710
H -0.730 -0.565 -1.114
H 0.417 2.061 1.157
H -1.640 1.329 0.058
H 3.111 1.868 0.620
H 4.618 2.165 -1.526
H 3.166 2.101 -3.715

Bonds of each atom but hydrogen, with their lengths:
C1: C2 1.502, H15 1.090, H16 1.090, H17 1.085
C2: C1 1.502, O3 1.216, C4 1.509
O3: C2 1.216
C4: C2 1.509, C5 1.518, H18 1.092, H19 1.091
C5: C4 1.518, C6 1.517, H20 1.091, H21 1.087
C6: C5 1.517, O7 1.210, C8 1.531
O7: C6 1.210
C8: C6 1.531, O9 1.407, C10 1.499, H22 1.094
O9: C8 1.407, H23 0.967
C10: C8 1.499, C11 1.367, S14 1.717
C11: C10 1.367, C12 1.422, H24 1.080
C12: C11 1.422, C13 1.366, H25 1.078
C13: C12 1.366, S14 1.710, H26 1.077
S14: C10 1.717, C13 1.710

Double bonds: C2=O3, C6=O7
Aromatic bonds: C10:C11, C10:S14, C11:C12, C12:C13, C13:S14

C8 [C@H]: H22, O9, C10 anticlockwise seen from C6

SMILES: CC(=O)CCC(=O)[C@H](O)c1cccs1


22
C12H7ClN2
N 2.908 -1.503 -4.743
C 2.319 -1.188 -3.795
C 1.592 -0.806 -2.619
C 2.141 0.120 -1.731
C 1.435 0.482 -0.595
C 0.191 -0.088 -0.321
C -0.537 0.349 0.893
N -0.515 1.669 1.130
C -1.155 2.152 2.191
C -1.857 1.355 3.087
C -1.865 -0.013 2.877
C -1.193 -0.521 1.774
Cl -1.140 -2.239 1.581
C -0.355 -1.005 -1.221
C 0.337 -1.360 -2.368
H 3.111 0.550 -1.937
H 1.839 1.213 0.089
H -1.103 3.223 2.327
H -2.368 1.792 3.932
H -2.365 -0.689 3.555
H -1.330 -1.431 -1.036
H -0.088 -2.062 -3.070

Bonds of each atom but hydrogen, with their lengths:
N1: C2 1.160
C2: N1 1.160, C3 1.434
C3: C2 1.434, C4 1.396, C15 1.395
C4: C3 1.396, C5 1.386, H16 1.081
C5: C4 1.386, C6 1.396, H17 1.080
C6: C5 1.396, C7 1.481, C14 1.396
C7: C6 1.481, N8 1.341, C12 1.401
N8: C7 1.341, C9 1.330
C9: N8 1.330, C10 1.390, H18 1.081
C10: C9 1.390, C11 1.384, H19 1.080
C11: C10 1.384, C12 1.388, H20 1.080
C12: C7 1.401, C11 1.388, Cl13 1.730
Cl13: C12 1.730
C14: C6 1.396, C15 1.386, H21 1.080
C15: C3 1.395, C14 1.386, H22 1.080

Triple bond: N1#C2
Aromatic bonds: C3:C4, C3:C15, C4:C5, C5:C6, C6:C14, C7:N8, C7:C12, N8:C9, C9:C10, C10:C11, C11:C12, C14:C15

SMILES: N#Cc1ccc(-c2ncccc2Cl)cc1


16
C7H6N2O
C 1.007 1.596 -2.923
C 0.076 1.172 -2.289
C -1.039 0.640 -1.504
C -0.537 -0.095 -0.288
N -0.417 -1.413 -0.379
C 0.067 -2.031 0.710
C 0.422 -1.363 1.861
C 0.238 0.018 1.833
O 0.547 0.743 2.916
N -0.236 0.658 0.779
H 1.826 1.970 -3.486
H -1.679 1.461 -1.184
H -1.618 -0.051 -2.111
H 0.170 -3.105 0.641
H 0.814 -1.863 2.733
H 0.359 1.662 2.693

Bonds of each atom but hydrogen, with their lengths:
C1: C2 1.204, H11 1.062
C2: C1 1.204, C3 1.464
C3: C2 1.464, C4 1.507, H12 1.089, H13 1.087
C4: C3 1.507, N5 1.327, N10 1.340
N5: C4 1.327, C6 1.342
C6: N5 1.342, C7 1.377, H14 1.081
C7: C6 1.377, C8 1.393, H15 1.079
C8: C7 1.393, O9 1.339, N10 1.321
O9: C8 1.339, H16 0.964
N10: C4 1.340, C8 1.321

Triple bond: C1#C2
Aromatic bonds: C4:N5, C4:N10, N5:C6, C6:C7, C7:C8, C8:N10

SMILES: C#CCc1nccc(O)n1


24
C6H15NOS
C -1.639 -2.397 -1.678
S -0.745 -0.835 -1.669
C 0.200 -1.036 -0.106
N 1.083 -2.181 -0.262
O -0.624 -1.314 0.996
C 0.945 0.271 0.165
C 0.162 1.585 0.166
C -0.946 1.629 1.211
C 1.144 2.732 0.388
H -2.157 -2.449 -2.632
H -2.377 -2.419 -0.879
H -0.955 -3.236 -1.590
H 1.714 -2.220 0.531
H 1.634 -2.084 -1.103
H -0.831 -2.252 0.939
H 1.433 0.140 1.137
H 1.736 0.342 -0.585
H -0.291 1.711 -0.820
H -1.709 0.880 1.020
H -0.539 1.445 2.207
H -1.415 2.614 1.213
H 1.928 2.739 -0.369
H 0.631 3.692 0.355
H 1.620 2.641 1.366

Bonds of each atom but hydrogen, with their lengths:
C1: S2 1.800, H10 1.087, H11 1.088, H12 1.086
S2: C1 1.800, C3 1.837
C3: S2 1.837, N4 1.454, O5 1.404, C6 1.529
N4: C3 1.454, H13 1.014, H14 1.010
O5: C3 1.404, H15 0.962
C6: C3 1.529, C7 1.530, H16 1.095, H17 1.092
C7: C6 1.530, C8 1.524, C9 1.526, H18 1.092
C8: C7 1.524, H19 1.086, H20 1.092, H21 1.091
C9: C7 1.526, H22 1.090, H23 1.089, H24 1.091

SMILES: CS[C@](N)(O)CC(C)C


22
C10H12
C 4.522 0.367 -0.400
C 3.949 -0.690 -0.312
C 3.246 -1.965 -0.203
C 1.765 -1.842 0.027
C 1.086 -0.694 0.127
C -0.348 -0.633 0.353
C -1.036 0.510 0.455
C -2.518 0.590 0.670
C -3.213 1.244 -0.489
C -3.908 2.377 -0.408
H 5.032 1.295 -0.476
H 3.423 -2.546 -1.111
H 3.689 -2.544 0.612
H 1.232 -2.783 0.116
H 1.617 0.248 0.038
H -0.874 -1.579 0.445
H -0.509 1.454 0.355
H -2.910 -0.420 0.815
H -2.734 1.159 1.577
H -3.109 0.747 -1.448
H -4.380 2.811 -1.277
H -4.024 2.897 0.534

Bonds of each atom but hydrogen, with their lengths:
C1: C2 1.206, H11 1.062
C2: C1 1.206, C3 1.460
C3: C2 1.460, C4 1.504, H12 1.092, H13 1.093
C4: C3 1.504, C5 1.338, H14 1.085
C5: C4 1.338, C6 1.453, H15 1.085
C6: C5 1.453, C7 1.338, H16 1.086
C7: C6 1.338, C8 1.500, H17 1.086
C8: C7 1.500, C9 1.501, H18 1.093, H19 1.092
C9: C8 1.501, C10 1.332, H20 1.085
C10: C9 1.332, H21 1.080, H22 1.082

Double bonds: C4=C5, C6=C7, C9=C10
Triple bond: C1#C2

C4=C5 E: C3 and C6 on opposite sides
C6=C7 E: C5 and C8 on opposite sides

SMILES: C#CC/C=C/C=C/CC=C


25
C10H12ClNO
C 1.550 2.670 -2.258
C 1.302 1.191 -2.092
O 1.813 0.359 -2.820
N 0.471 0.840 -1.073
C 0.270 -0.560 -0.716
C -0.688 -1.186 -1.723
Cl -0.838 -2.937 -1.431
C -0.221 -0.650 0.705
C -1.436 -0.073 1.075
C -1.882 -0.145 2.389
C -1.115 -0.799 3.350
C 0.095 -1.378 2.988
C 0.539 -1.302 1.672
H 0.920 3.283 -1.617
H 2.595 2.870 -2.031
H 1.378 2.934 -3.297
H 0.163 1.543 -0.425
H 1.228 -1.073 -0.809
H -1.682 -0.755 -1.643
H -0.298 -1.054 -2.727
H -2.046 0.429 0.333
H -2.828 0.301 2.663
H -1.463 -0.860 4.370
H 0.693 -1.891 3.727
H 1.478 -1.758 1.389

Bonds of each atom but hydrogen, with their lengths:
C1: C2 1.509, H14 1.088, H15 1.088, H16 1.086
C2: C1 1.509, O3 1.218, N4 1.361
O3: C2 1.218
N4: C2 1.361, C5 1.459, H17 1.004
C5: N4 1.459, C6 1.524, C8 1.506, H18 1.091
C6: C5 1.524, Cl7 1.782, H19 1.086, H20 1.085
Cl7: C6 1.782
C8: C5 1.506, C9 1.395, C13 1.392
C9: C8 1.395, C10 1.389, H21 1.084
C10: C9 1.389, C11 1.393, H22 1.081
C11: C10 1.393, C12 1.389, H23 1.079
C12: C11 1.389, C13 1.391, H24 1.080
C13: C8 1.392, C12 1.391, H25 1.082

Double bond: C2=O3
Aromatic bonds: C8:C9, C8:C13, C9:C10, C10:C11, C11:C12, C12:C13

C5 [C@H]: H18, C6, C8 anticlockwise seen from N4

SMILES: CC(=O)N[C@H](CCl)c1ccccc1